Computed bonds broken and formed (gas phase, 298.15 K, bond dissociation enthalpies in kcal/mol, ±0.6 kcal/mol)

CC(=O)NCCC(CC(F)(F)F)C(=O)O + hydrogen ([H][H]) -> fluoroform (FC(F)F) + CC(=O)NCCC(C)C(=O)O; broken C-C in CC(=O)NCCC(CC(F)(F)F)C(=O)O 101.1, H-H in hydrogen ([H][H]) 104.1; formed C-H in fluoroform (FC(F)F) 106.6, C-H in CC(=O)NCCC(C)C(=O)O 102.4; ΔH 205.2 - 209.0 = -3.8 kcal/mol

CC(=O)C1CCCC(Br)O1 + hydrogen fluoride (F) -> fluoromethane (CF) + O=CC1CCCC(Br)O1; broken C-C in CC(=O)C1CCCC(Br)O1 86.3, F-H in hydrogen fluoride (F) 136.3; formed C-F in fluoromethane (CF) 110.3, C-H in O=CC1CCCC(Br)O1 90.5; ΔH 222.6 - 200.8 = 21.8 kcal/mol